**Enthalpies of homolysis, calculated (isolated molecules, 298.15 K, ±0.6 kcal/mol)**

C#CC1(S)CC(F)CO1:

| bond | radicals formed | enthalpy of homolysis (kcal/mol) |
| --- | --- | --- |
| C-H | [C]#CC1(S)CC(F)CO1 + [H] (hydrogen atom) | 133.4 |
| C-C | [C]#C + FC1CO[C](S)C1 | 114.3 |
| C-F | C#CC1(S)C[CH]CO1 + [F] (fluorine atom) | 111.7 |
| C-H | C#CC1(S)C[C](F)CO1 + [H] (hydrogen atom) | 100.4 |
| C-H | C#CC1(S)[CH]C(F)CO1 + [H] (hydrogen atom) | 100.0 |
| C-H | C#CC1(S)CC(F)[CH]O1 + [H] (hydrogen atom) | 93.9 |
| S-H | C#CC1([S])CC(F)CO1 + [H] (hydrogen atom) | 89.0 |
| C-S | C#C[C]1CC(F)CO1 + [SH] (sulfanyl radical) | 58.0 |

CP(C)Cc1ccccc1:

| bond | radicals formed | enthalpy of homolysis (kcal/mol) |
| --- | --- | --- |
| C-H | CP(C)Cc1cc[c]cc1 + [H] (hydrogen atom) | 113.0 |
| C-H | CP(C)Cc1c[c]ccc1 + [H] (hydrogen atom) | 112.5 |
| C-H | CP(C)Cc1[c]cccc1 + [H] (hydrogen atom) | 112.4 |
| C-C | [CH2]P(C)C + [c]1ccccc1 (phenyl radical) | 98.9 |
| C-H | [CH2]P(C)Cc1ccccc1 + [H] (hydrogen atom) | 97.5 |
| C-H | CP(C)[CH]c1ccccc1 + [H] (hydrogen atom) | 87.6 |
| C-P | [CH3] (methyl radical) + C[P]Cc1ccccc1 | 74.6 |
| C-P | C[P]C + [CH2]c1ccccc1 (benzyl radical) | 62.2 |

CC(=O)Oc1ccc2cc(Br)oc2c1:

| bond | radicals formed | enthalpy of homolysis (kcal/mol) |
| --- | --- | --- |
| C-H | CC(=O)Oc1ccc2[c]c(Br)oc2c1 + [H] (hydrogen atom) | 121.3 |
| C-H | CC(=O)Oc1[c]c2oc(Br)cc2cc1 + [H] (hydrogen atom) | 117.5 |
| C-H | CC(=O)Oc1[c]cc2cc(Br)oc2c1 + [H] (hydrogen atom) | 114.4 |
| C-H | CC(=O)Oc1c[c]c2cc(Br)oc2c1 + [H] (hydrogen atom) | 114.0 |
| C-O | CC([O])=O + Brc1cc2cc[c]cc2o1 | 99.7 |
| C-H | [CH2]C(=O)Oc1ccc2cc(Br)oc2c1 + [H] (hydrogen atom) | 98.5 |
| C-C | [CH3] (methyl radical) + O=[C]Oc1ccc2cc(Br)oc2c1 | 94.0 |
| C-Br | CC(=O)Oc1ccc2c[c]oc2c1 + [Br] (bromine atom) | 86.1 |
| C-O | C[C]=O (acetyl radical) + [O]c1ccc2cc(Br)oc2c1 | 72.7 |

c1ccc(Cc2ccc[nH]2)cc1:

| bond | radicals formed | enthalpy of homolysis (kcal/mol) |
| --- | --- | --- |
| C-H | [c]1ccc(Cc2ccccc2)[nH]1 + [H] (hydrogen atom) | 119.6 |
| C-H | [c]1cc[nH]c1Cc1ccccc1 + [H] (hydrogen atom) | 119.3 |
| C-H | [c]1c[nH]c(Cc2ccccc2)c1 + [H] (hydrogen atom) | 119.2 |
| C-H | [c]1ccccc1Cc1ccc[nH]1 + [H] (hydrogen atom) | 113.2 |
| C-H | [c]1ccc(Cc2ccc[nH]2)cc1 + [H] (hydrogen atom) | 112.9 |
| C-H | [c]1cccc(Cc2ccc[nH]2)c1 + [H] (hydrogen atom) | 112.5 |
| C-C | [CH2]c1ccccc1 (benzyl radical) + [c]1ccc[nH]1 | 98.9 |
| N-H | C1=C[N]C(Cc2ccccc2)=C1 + [H] (hydrogen atom) | 92.2 |
| C-C | [c]1ccccc1 (phenyl radical) + [CH2]c1ccc[nH]1 | 88.5 |
| C-H | [CH](c1ccccc1)c1ccc[nH]1 + [H] (hydrogen atom) | 80.3 |

ClCC(Oc1ccccc1)c1ccccc1:

| bond | radicals formed | enthalpy of homolysis (kcal/mol) |
| --- | --- | --- |
| C-H | ClCC(Oc1cc[c]cc1)c1ccccc1 + [H] (hydrogen atom) | 113.6 |
| C-H | ClCC(Oc1ccccc1)c1cc[c]cc1 + [H] (hydrogen atom) | 113.0 |
| C-H | ClCC(Oc1ccccc1)c1c[c]ccc1 + [H] (hydrogen atom) | 112.8 |
| C-H | ClCC(Oc1ccccc1)c1[c]cccc1 + [H] (hydrogen atom) | 112.6 |
| C-H | ClCC(Oc1[c]cccc1)c1ccccc1 + [H] (hydrogen atom) | 112.5 |
| C-H | ClCC(Oc1c[c]ccc1)c1ccccc1 + [H] (hydrogen atom) | 112.5 |
| C-O | [O]C(CCl)c1ccccc1 + [c]1ccccc1 (phenyl radical) | 103.9 |
| C-H | Cl[CH]C(Oc1ccccc1)c1ccccc1 + [H] (hydrogen atom) | 98.9 |
| C-C | ClC[CH]Oc1ccccc1 + [c]1ccccc1 (phenyl radical) | 98.4 |
| C-H | ClC[C](Oc1ccccc1)c1ccccc1 + [H] (hydrogen atom) | 86.0 |
| C-Cl | [Cl] (chlorine atom) + [CH2]C(Oc1ccccc1)c1ccccc1 | 85.5 |
| C-C | [CH2]Cl + [CH](Oc1ccccc1)c1ccccc1 | 74.7 |
| C-O | ClC[CH]c1ccccc1 + [O]c1ccccc1 (phenoxy radical) | 55.9 |

CS(=O)(=O)NC(=S)Nc1ccc(C(F)(F)F)cc1:

| bond | radicals formed | enthalpy of homolysis (kcal/mol) |
| --- | --- | --- |
| C-F | CS(=O)(=O)NC(=S)Nc1ccc([C](F)F)cc1 + [F] (fluorine atom) | 118.6 |
| C-H | CS(=O)(=O)NC(=S)Nc1c[c]c(C(F)(F)F)cc1 + [H] (hydrogen atom) | 114.3 |
| C-C | CS(=O)(=O)NC(=S)Nc1cc[c]cc1 + F[C](F)F | 111.0 |
| C-H | CS(=O)(=O)NC(=S)Nc1[c]cc(C(F)(F)F)cc1 + [H] (hydrogen atom) | 108.5 |
| C-H | [CH2]S(=O)(=O)NC(=S)Nc1ccc(C(F)(F)F)cc1 + [H] (hydrogen atom) | 104.2 |
| N-H | CS(=O)(=O)NC(=S)[N]c1ccc(C(F)(F)F)cc1 + [H] (hydrogen atom) | 96.1 |
| C-N | CS(=O)(=O)NC([NH])=S + FC(F)(F)c1cc[c]cc1 | 95.7 |
| N-H | CS(=O)(=O)[N]C(=S)Nc1ccc(C(F)(F)F)cc1 + [H] (hydrogen atom) | 92.8 |
| C-N | CS([NH])(=O)=O + FC(F)(F)c1ccc(N[C]=S)cc1 | 88.2 |
| C-N | CS(=O)(=O)N[C]=S + [NH]c1ccc(C(F)(F)F)cc1 | 80.9 |
| C-S | [CH3] (methyl radical) + O=[S](=O)NC(=S)Nc1ccc(C(F)(F)F)cc1 | 76.9 |
| N-S | C[S](=O)=O + [NH]C(=S)Nc1ccc(C(F)(F)F)cc1 | 65.1 |